# Computed bond lengths and angles (gas phase, atoms numbered as in the SMILES, hydrogens last)

## C(=N/c1nncs1)/N1CCC[C@H]2CCO[C@@H]21

bond	length (Å)
C1=N2	1.293
N2-C3	1.366
C3:N4	1.310
N4:N5	1.371
N5:C6	1.298
C6:S7	1.720
C1-N8	1.345
N8-C9	1.463
C9-C10	1.529
C10-C11	1.535
C11-C12	1.516
C12-C13	1.519
C13-C14	1.535
C14-O15	1.447
O15-C16	1.399
S7:C3	1.740
C16-N8	1.450
C16-C12	1.517

angle	value (degrees)
N2-C1-N8	131.5
C1-N2-C3	123.8
N2-C3-N4	126.3
N2-C3-S7	120.1
N4-C3-S7	113.3
C3-N4-N5	112.7
N4-N5-C6	112.6
N5-C6-S7	114.7
C6-S7-C3	86.7
C1-N8-C9	128.4
C1-N8-C16	121.6
C9-N8-C16	109.6
N8-C9-C10	111.8
C9-C10-C11	112.0

## C(=N\c1nncs1)/N1CCC[C@H]2CCO[C@H]21

bond	length (Å)
C1=N2	1.291
N2-C3	1.378
C3:N4	1.307
N4:N5	1.369
N5:C6	1.298
C6:S7	1.719
C1-N8	1.346
N8-C9	1.457
C9-C10	1.518
C10-C11	1.521
C11-C12	1.527
C12-C13	1.525
C13-C14	1.533
C14-O15	1.432
O15-C16	1.426
S7:C3	1.733
C16-N8	1.431
C16-C12	1.526

angle	value (degrees)
N2-C1-N8	122.7
C1-N2-C3	115.1
N2-C3-N4	126.9
N2-C3-S7	119.4
N4-C3-S7	113.7
C3-N4-N5	112.7
N4-N5-C6	112.3
N5-C6-S7	114.7
C6-S7-C3	86.6
C1-N8-C9	120.8
C1-N8-C16	118.8
C9-N8-C16	118.6
N8-C9-C10	109.7
C9-C10-C11	110.0

## C(=N/c1nnnc2ncnnc12)/c1ccccn1

bond	length (Å)
C1=N2	1.269
N2-C3	1.378
C3:N4	1.315
N4:N5	1.365
N5:N6	1.286
N6:C7	1.371
C7:N8	1.346
N8:C9	1.313
C9:N10	1.365
N10:N11	1.301
N11:C12	1.353
C1-C13	1.477
C13:C14	1.392
C14:C15	1.389
C15:C16	1.386
C16:C17	1.394
C17:N18	1.329
C12:C3	1.424
N18:C13	1.339
C12:C7	1.387

angle	value (degrees)
N2-C1-C13	127.4
C1-N2-C3	124.2
N2-C3-N4	118.3
N2-C3-C12	120.6
N4-C3-C12	120.7
C3-N4-N5	119.7
N4-N5-N6	123.5
N5-N6-C7	118.6
N6-C7-N8	117.9
N6-C7-C12	121.8
N8-C7-C12	120.3
C7-N8-C9	113.7
N8-C9-N10	127.8
C9-N10-N11	118.4

## C(=N/c1nnno1)/[C@]12CCCC[C@H]1[C@H]1N[C@@H]1CC2

bond	length (Å)
C1=N2	1.276
N2-C3	1.368
C3:N4	1.306
N4:N5	1.373
N5:N6	1.247
N6:O7	1.429
C1-C8	1.513
C8-C9	1.539
C9-C10	1.533
C10-C11	1.539
C11-C12	1.522
C12-C13	1.525
C13-C14	1.500
C14-N15	1.472
N15-C16	1.480
C16-C17	1.505
C17-C18	1.576
O7:C3	1.325
C13-C8	1.605
C16-C14	1.466
C18-C8	1.591

angle	value (degrees)
N2-C1-C8	131.4
C1-N2-C3	123.6
N2-C3-N4	128.6
N2-C3-O7	117.7
N4-C3-O7	113.1
C3-N4-N5	103.7
N4-N5-N6	112.7
N5-N6-O7	106.9
N6-O7-C3	103.6
C1-C8-C9	106.0
C1-C8-C13	112.9
C1-C8-C18	103.4
C9-C8-C13	109.6
C9-C8-C18	109.4

## C(=N\c1nnno1)/[C@]12CCCC[C@H]1[C@H]1N[C@@H]1CC2

bond	length (Å)
C1=N2	1.279
N2-C3	1.375
C3:N4	1.303
N4:N5	1.372
N5:N6	1.250
N6:O7	1.423
C1-C8	1.496
C8-C9	1.533
C9-C10	1.536
C10-C11	1.534
C11-C12	1.522
C12-C13	1.522
C13-C14	1.501
C14-N15	1.473
N15-C16	1.479
C16-C17	1.505
C17-C18	1.575
O7:C3	1.323
C13-C8	1.610
C16-C14	1.466
C18-C8	1.586

angle	value (degrees)
N2-C1-C8	123.1
C1-N2-C3	115.9
N2-C3-N4	128.8
N2-C3-O7	117.9
N4-C3-O7	113.2
C3-N4-N5	103.7
N4-N5-N6	112.4
N5-N6-O7	107.1
N6-O7-C3	103.6
C1-C8-C9	110.8
C1-C8-C13	107.1
C1-C8-C18	103.3
C9-C8-C13	111.3
C9-C8-C18	109.7